Reaction energies, calculated (gas phase, 298.15 K, machine-learned potential, ±3 kJ/mol)

reaction	type	reaction enthalpy (kJ/mol)	Gibbs energy of reaction (kJ/mol)
Nc1cc(CO)ccc1[N+](=O)[O-] + water, O → Nc1cccc(CO)c1 + nitric acid, O[N+](=O)[O-]	reverse of the nitration of the aromatic ring with nitric acid	136	131
Nc1cc(CO)ccc1Cl + hydrogen chloride, Cl → Nc1cccc(CO)c1 + chlorine, ClCl	reverse of the chlorination of the aromatic ring	128	125
OCc1cccc(O)c1 → O=Cc1cccc(O)c1 + hydrogen, [H][H]	reverse of the hydrogenation of the C=O bond	57	23
CN=Cc1cccc(O)c1 + water, O → O=Cc1cccc(O)c1 + methylamine, CN	reverse of the imine formation with methylamine	22	17
Oc1cccc(C(O)Cl)c1 + hydrogen chloride, Cl → OCc1cccc(O)c1 + chlorine, ClCl	reverse of the chlorination of a saturated carbon	138	134
methanol, CO + Cc1cccc(O)c1 → OCc1cccc(O)c1 + methane, C	reverse of the exchange of groups with methane	-20	-10
Sc1ccc(Cl)c(Br)c1 + hydrogen chloride, Cl → Sc1cccc(Br)c1 + chlorine, ClCl	reverse of the chlorination of the aromatic ring	112	110
O=[N+]([O-])c1cc(S)cc(Br)c1 + water, O → Sc1cccc(Br)c1 + nitric acid, O[N+](=O)[O-]	reverse of the nitration of the aromatic ring with nitric acid	119	113